# Enthalpies of isomers (computed, gas phase, 298.15 K)

## C13H23ClN2OS (±0.3 kcal/mol)

isomer: relative enthalpy (kcal/mol)
CC(C)[C@H](N)[C@]1(C)CSCC[C@@H]2[C@H]1[C@@]2(Cl)C(N)=O: 0.0
CC(C)[C@H](N)[C@]1(C)CSCC[C@H]2[C@@H]1[C@]2(Cl)C(N)=O: 0.7
CC(C)[C@H](N)[C@]1(C)CSCC[C@@H]2[C@H]1[C@]2(Cl)C(N)=O: 2.2
CC(C)[C@H](N)[C@]1(C)CSCC[C@@H]2[C@@H]1[C@]2(Cl)C(N)=O: 4.6

## C13H16F2N4S (±0.9 kcal/mol)

CN(c1csc2c1CCCCC2)c1ncnn1C(F)F: 0.0
FC(F)[C@H]1CC[C@@H](CNc2cc3nnccc3[nH]2)[C@@H]1S: 7.7

## C12H13NO2 (±0.2 kcal/mol)

C=C[C@H](O/C=C\c1ccncc1)C(C)=O: 0.0
C=C[C@H](O/C=C/c1ccncc1)C(C)=O: 0.7

## C12H17N3 (±0.2 kcal/mol)

c1nnnc2c1C[C@H]1CCCCC[C@@H]1C2: 0.0
c1nnnc2c1C[C@H]1CCCCC[C@H]1C2: 2.2

## C10H21NO2Si (±0.2 kcal/mol)

C[Si](C)(C)[C@]1(/C=N/O)CCCCCO1: 0.0
C[Si](C)(C)[C@]1(/C=N\O)CCCCCO1: 1.8

## C8H11N3O2 (±0.2 kcal/mol)

CN(C)[C@H]1C(=O)NC(=O)[C@@H]1CC#N: 0.0
CN(C)[C@H]1C(=O)NC(=O)[C@H]1CC#N: 1.2

## C15H23ClFNOS (±0.3 kcal/mol)

NC[C@H]1[C@](Cl)(CC(=O)C2CCC2)CC[C@@H]2SCC[C@]12F: 0.0
NC[C@H]1[C@](Cl)(CC(=O)C2CCC2)CC[C@H]2SCC[C@@]21F: 1.0
NC[C@H]1[C@@](Cl)(CC(=O)C2CCC2)CC[C@H]2SCC[C@]21F: 4.2
NC[C@H]1[C@@](Cl)(CC(=O)C2CCC2)CC[C@H]2SCC[C@@]21F: 4.6

## C13H16ClNS (±0.3 kcal/mol)

C=C[C@H](S/C=C/N(C)C)c1ccc(Cl)cc1: 0.0
C=C[C@H](S/C=C\N(C)C)c1ccc(Cl)cc1: 4.0